**Calculated bond dissociation enthalpies (isolated molecules, 298.15 K, some bonds left out, ±2 kJ/mol)**

C#CC(C)CCC1CC1:

bond: radicals formed; bond dissociation enthalpy (kJ/mol)
C-H: [C]#CC(C)CCC1CC1 + hydrogen atom ([H]); 556
C-C: [C]#C + C[CH]CCC1CC1; 519
C-H: C#CC(C)CCC1[CH]C1 + hydrogen atom ([H]); 455
C-H: C#CC(C)CC[C]1CC1 + hydrogen atom ([H]); 444
C-H: C#CC([CH2])CCC1CC1 + hydrogen atom ([H]); 432
C-H: C#CC(C)[CH]CC1CC1 + hydrogen atom ([H]); 419
C-C: C#CC(C)C[CH2] + [CH]1CC1; 413
C-H: C#CC(C)C[CH]C1CC1 + hydrogen atom ([H]); 407
C-C: C#CC([CH2])C + [CH2]C1CC1; 369
C-H: C#C[C](C)CCC1CC1 + hydrogen atom ([H]); 365
C-C: C#C[CH]CCC1CC1 + methyl radical ([CH3]); 329
C-C: C#C[CH]C + [CH2]CC1CC1; 326

C[Si](C)(C)C1NC(=O)C1[N+](=O)[O-]:

N-H: C[Si](C)(C)C1[N]C(=O)C1[N+](=O)[O-] + hydrogen atom ([H]); 432
C-H: [CH2][Si](C)(C)C1NC(=O)C1[N+](=O)[O-] + hydrogen atom ([H]); 423
C-H: C[Si](C)(C)C1NC(=O)[C]1[N+](=O)[O-] + hydrogen atom ([H]); 410
C-Si: methyl radical ([CH3]) + C[Si](C)C1NC(=O)C1[N+](=O)[O-]; 390
C-H: C[Si](C)(C)[C]1NC(=O)C1[N+](=O)[O-] + hydrogen atom ([H]); 376
C-Si: C[Si](C)C + O=C1N[CH]C1[N+](=O)[O-]; 369
C-N: C[Si](C)(C)C1[CH]C(=O)N1 + O=[N+][O-]; 234

C[Si](C)(C)C1(C#N)NC(S(C)(=O)=O)CO1:

C-H: [CH2]S(=O)(=O)C1COC(C#N)([Si](C)(C)C)N1 + hydrogen atom ([H]); 439
C-C: C[Si](C)(C)[C]1NC(S(C)(=O)=O)CO1 + [C]#N; 437
C-H: [CH2][Si](C)(C)C1(C#N)NC(S(C)(=O)=O)CO1 + hydrogen atom ([H]); 425
C-H: C[Si](C)(C)C1(C#N)NC(S(C)(=O)=O)[CH]O1 + hydrogen atom ([H]); 400
N-H: C[Si](C)(C)C1(C#N)[N]C(S(C)(=O)=O)CO1 + hydrogen atom ([H]); 396
C-Si: methyl radical ([CH3]) + C[Si](C)C1(C#N)NC(S(C)(=O)=O)CO1; 395
C-H: C[Si](C)(C)C1(C#N)N[C](S(C)(=O)=O)CO1 + hydrogen atom ([H]); 388
C-Si: C[Si](C)C + CS(=O)(=O)C1CO[C](C#N)N1; 322
C-S: C[Si](C)(C)C1(C#N)NC([S](=O)=O)CO1 + methyl radical ([CH3]); 299
C-S: C[Si](C)(C)C1(C#N)N[CH]CO1 + C[S](=O)=O; 281

C=CCc1cc(=O)cco1:

C-H: C=CCc1cc(=O)[c]co1 + hydrogen atom ([H]); 487
C-H: C=CCc1[c]c(=O)cco1 + hydrogen atom ([H]); 487
C-H: C=CCc1cc(=O)c[c]o1 + hydrogen atom ([H]); 471
C-H: [CH]=CCc1cc(=O)cco1 + hydrogen atom ([H]); 467
C-H: C=[C]Cc1cc(=O)cco1 + hydrogen atom ([H]); 456
C-C: allyl radical ([CH2]C=C) + O=c1c[c]occ1; 382
C-C: vinyl radical ([CH]=C) + [CH2]c1cc(=O)cco1; 372
C-H: C=C[CH]c1cc(=O)cco1 + hydrogen atom ([H]); 331

O=S(=O)(Nc1cnc[nH]1)C12CCCC1CC(CCO)C2:

C-H: O=S(=O)(Nc1[c]nc[nH]1)C12CCCC1CC(CCO)C2 + hydrogen atom ([H]); 492
C-H: O=S(=O)(Nc1cn[c][nH]1)C12CCCC1CC(CCO)C2 + hydrogen atom ([H]); 486
C-N: [NH]S(=O)(=O)C12CCCC1CC(CCO)C2 + [c]1cnc[nH]1; 464
O-H: [O]CCC1CC2CCCC2(S(=O)(=O)Nc2cnc[nH]2)C1 + hydrogen atom ([H]); 438
C-H: O=S(=O)(Nc1cnc[nH]1)C12C[CH]CC1CC(CCO)C2 + hydrogen atom ([H]); 419
C-H: O=S(=O)(Nc1cnc[nH]1)C12CCCC1[CH]C(CCO)C2 + hydrogen atom ([H]); 417
C-H: O=S(=O)(Nc1cnc[nH]1)C12CCCC1CC([CH]CO)C2 + hydrogen atom ([H]); 416
C-H: O=S(=O)(Nc1cnc[nH]1)C12[CH]C(CCO)CC1CCC2 + hydrogen atom ([H]); 413
C-H: O=S(=O)(Nc1cnc[nH]1)C12CC[CH]C1CC(CCO)C2 + hydrogen atom ([H]); 412
C-H: O=S(=O)(Nc1cnc[nH]1)C12[CH]CCC1CC(CCO)C2 + hydrogen atom ([H]); 412
C-H: O=S(=O)(Nc1cnc[nH]1)C12CCC[C]1CC(CCO)C2 + hydrogen atom ([H]); 411
C-H: O=S(=O)(Nc1cnc[nH]1)C12CCCC1C[C](CCO)C2 + hydrogen atom ([H]); 408
C-H: O=S(=O)(Nc1cnc[nH]1)C12CCCC1CC(C[CH]O)C2 + hydrogen atom ([H]); 397
C-O: [CH2]CC1CC2CCCC2(S(=O)(=O)Nc2cnc[nH]2)C1 + hydroxyl radical ([OH]); 395
N-H: O=S(=O)(NC1=CN=C[N]1)C12CCCC1CC(CCO)C2 + hydrogen atom ([H]); 375
C-C: O=S(=O)(Nc1cnc[nH]1)C12C[CH]CC1CCC2 + [CH2]CO; 375
C-C: [CH2]C1CC2CCCC2(S(=O)(=O)Nc2cnc[nH]2)C1 + [CH2]O; 363
N-H: O=S(=O)([N]c1cnc[nH]1)C12CCCC1CC(CCO)C2 + hydrogen atom ([H]); 327
N-S: O=[S](=O)C12CCCC1CC(CCO)C2 + [NH]c1cnc[nH]1; 224

C=C(C)C=CC(C=O)S(C)=O:

C-C: C=[C]C + [CH]=CC(C=O)S(C)=O; 481
C-H: [CH]=C(C)C=CC(C=O)S(C)=O + hydrogen atom ([H]); 472
C-H: C=C(C)C=[C]C(C=O)S(C)=O + hydrogen atom ([H]); 457
C-H: C=C(C)[C]=CC(C=O)S(C)=O + hydrogen atom ([H]); 444
C-H: [CH2]S(=O)C(C=O)C=CC(=C)C + hydrogen atom ([H]); 426
C-C: [CH]=CC(=C)C + CS(=O)[CH]C=O; 395
C-C: C=[C]C=CC(C=O)S(C)=O + methyl radical ([CH3]); 386
C-H: [CH2]C(=C)C=CC(C=O)S(C)=O + hydrogen atom ([H]); 381
C-H: C=C(C)C=CC([C]=O)S(C)=O + hydrogen atom ([H]); 380
C-H: C=C(C)C=C[C](C=O)S(C)=O + hydrogen atom ([H]); 316
C-C: C=C(C)C=C[CH]S(C)=O + formyl radical ([CH]=O); 263
C-S: C=C(C)C=CC(C=O)[S]=O + methyl radical ([CH3]); 231
C-S: C=C(C)C=C[CH]C=O + C[S]=O; 122

CC(Cl)C(N)=O:

N-H: CC(Cl)C([NH])=O + hydrogen atom ([H]); 478
C-H: [CH2]C(Cl)C(N)=O + hydrogen atom ([H]); 430
C-N: CC(Cl)[C]=O + amino radical ([NH2]); 421
C-H: C[C](Cl)C(N)=O + hydrogen atom ([H]); 377
C-C: C[CH]Cl + N[C]=O; 352
C-C: methyl radical ([CH3]) + NC(=O)[CH]Cl; 352
C-Cl: C[CH]C(N)=O + chlorine atom ([Cl]); 327

CC(C)CC(=O)CC(C)C:

C-H: [CH2]C(C)CC(=O)CC(C)C + hydrogen atom ([H]); 426
C-H: C[C](C)CC(=O)CC(C)C + hydrogen atom ([H]); 404
C-H: CC(C)[CH]C(=O)CC(C)C + hydrogen atom ([H]); 386
C-C: methyl radical ([CH3]) + C[CH]CC(=O)CC(C)C; 371
C-C: [CH2]C(C)C + CC(C)C[C]=O; 352
C-C: isopropyl radical (C[CH]C) + [CH2]C(=O)CC(C)C; 346